## Calculated effects of one substituent (isolated molecules, 298.15 K, from a machine-learned potential, ±0.02 eV)

### Bond dissociation enthalpy

substituent: molecule, product, bond dissociation enthalpy (eV)
H: CCP(=O)(OC)OC, [CH2]CP(=O)(OC)OC + [H], 4.379
benzyl: COP(=O)(CCCc1ccccc1)OC, COP(=O)(C[CH]Cc1ccccc1)OC + [H], 4.248
amino: COP(=O)(CCN)OC, COP(=O)(C[CH]N)OC + [H], 3.930
trifluoromethyl: COP(=O)(CCC(F)(F)F)OC, COP(=O)(C[CH]C(F)(F)F)OC + [H], 4.462
formyl: COP(=O)(CCC=O)OC, COP(=O)(C[CH]C=O)OC + [H], 3.890

methyl: C=CCC(C)(OC)OC, [CH2]C=C + CO[C](C)OC, 3.174
4-aminophenyl: C=CCC(OC)(OC)c1ccc(N)cc1, [CH2]C=C + CO[C](OC)c1ccc(N)cc1, 2.864
cyano: C=CCC(C#N)(OC)OC, [CH2]C=C + CO[C](C#N)OC, 2.911
vinyl: C=CCC(C=C)(OC)OC, [CH2]C=C + C=C[C](OC)OC, 2.657
cyclopropyl: C=CCC(OC)(OC)C1CC1, [CH2]C=C + CO[C](OC)C1CC1, 3.161

### Deprotonation enthalpy

substituent: molecule, product, deprotonation enthalpy (eV)
methoxycarbonyl: COC(=O)COC(=O)c1cccc(S(C)(=O)=O)c1, COC(=O)[CH-]OC(=O)c1cccc(S(C)(=O)=O)c1, 15.457
formyl: CS(=O)(=O)c1cccc(C(=O)OCC=O)c1, CS(=O)(=O)c1cccc(C(=O)O[CH-]C=O)c1, 15.070
cyano: CS(=O)(=O)c1cccc(C(=O)OCC#N)c1, CS(=O)(=O)c1cccc(C(=O)O[CH-]C#N)c1, 15.386
methylsulfonyl: CS(=O)(=O)COC(=O)c1cccc(S(C)(=O)=O)c1, CS(=O)(=O)[CH-]OC(=O)c1cccc(S(C)(=O)=O)c1, 15.357
nitro: CS(=O)(=O)c1cccc(C(=O)OC[N+](=O)[O-])c1, CS(=O)(=O)c1cccc(C(=O)O[CH-][N+](=O)[O-])c1, 14.974